## Tautomeric equilibria (calculated, isolated molecules, 298.15 K, from a machine-learned potential, ±2 kJ/mol)

tautomer A: tautomer B, ΔH (A to B) (kJ/mol), ΔG (A to B) (kJ/mol), B at equilibrium (%)
COC(O)=C1CCCC(C(C)C)C1: COC(=O)C1CCCC(C(C)C)C1, -117.0, -115.0, >99